Computed geometry and vibrations of C#C[C@@H]1CN[C@@H]2CCCCCC[C@H]12, C12H19N (gas phase, Å, at the energy minimum)

Harmonic vibrations (cm^-1): 57, 79, 86, 130, 172, 182, 208, 263, 313, 328, 343, 385, 448, 463, 495, 504, 536, 620, 642, 648, 674, 727, 759, 764, 837, 854, 870, 904, 918, 972, 985, 1001, 1017, 1038, 1052, 1064, 1090, 1117, 1126, 1141, 1157, 1158, 1185, 1207, 1223, 1247, 1275, 1278, 1291, 1299, 1319, 1323, 1333, 1350, 1372, 1381, 1383, 1393, 1399, 1403, 1409, 1429, 1466, 1486, 1490, 1492, 1494, 1507, 1520, 1530, 2170, 2988, 3014, 3016, 3019, 3020, 3028, 3032, 3040, 3043, 3056, 3063, 3064, 3067, 3072, 3077, 3083, 3088, 3462, 3543
Zero-point energy: 7.907 eV
Entropy at 298.15 K (vibrations below 60 cm^-1 counted as 60): 456.0 J/(mol K)
Rotational constants (GHz): 1.228, 0.637, 0.461

32
C#C[C@@H]1CN[C@@H]2CCCCCC[C@H]12
C -0.901 -3.214 2.558
C -1.081 -2.599 1.536
C -1.282 -1.860 0.297
C -0.707 -2.555 -0.946
N -0.560 -1.477 -1.936
C -0.790 -0.181 -1.265
C 0.080 0.890 -1.901
C 0.012 2.284 -1.275
C 0.995 2.583 -0.134
C 0.612 2.082 1.263
C 1.135 0.703 1.665
C 0.830 -0.446 0.705
C -0.628 -0.466 0.237
H -0.749 -3.757 3.457
H -2.356 -1.727 0.148
H 0.253 -3.014 -0.698
H -1.374 -3.340 -1.302
H 0.375 -1.488 -2.317
H -1.835 0.105 -1.431
H 1.123 0.558 -1.920
H -0.231 0.953 -2.946
H 0.211 3.007 -2.067
H -1.008 2.487 -0.934
H 1.089 3.669 -0.079
H 1.988 2.211 -0.406
H 0.991 2.791 2.001
H -0.476 2.117 1.360
H 2.218 0.765 1.800
H 0.717 0.458 2.645
H 1.074 -1.382 1.211
H 1.495 -0.390 -0.158
H -1.220 0.230 0.832